Relaxed molecules: calculated positions (Å); atoms in no particular order

H1: at (1.340, 1.184, -1.476)
H2: at (-3.437, 1.700, -0.362)
C3: at (-0.067, 1.638, 0.077)
C4: at (1.368, -2.221, -1.423)
C5: at (1.011, 1.849, 1.074)
C6: at (-2.023, 1.200, -1.900)
C7: at (-0.025, -1.945, 0.521)
H8: at (-0.730, -2.678, -1.365)
C9: at (2.456, -1.747, -0.700)
N10: at (1.153, 1.354, 2.240)
H11: at (1.833, -0.970, 3.192)
H12: at (1.487, -2.513, -2.458)
C13: at (0.212, 0.369, 2.745)
H14: at (3.147, -0.994, 1.190)
H15: at (-0.365, 0.779, -3.200)
C16: at (0.293, 1.298, -1.228)
C17: at (0.872, -1.014, 2.681)
C18: at (0.124, -2.316, -0.809)
C19: at (2.300, -1.372, 0.632)
H20: at (-0.733, 0.329, 2.201)
H21: at (3.428, -1.671, -1.170)
N22: at (-2.995, 0.912, -2.858)
H23: at (-3.880, 1.365, -2.702)
H24: at (-0.998, -2.017, 0.992)
C25: at (-1.423, 1.790, 0.366)
H26: at (-1.730, 2.099, 1.356)
C27: at (-2.389, 1.576, -0.606)
H28: at (0.002, 0.616, 3.786)
H29: at (-2.687, 1.025, -3.809)
H30: at (1.821, 2.498, 0.740)
C31: at (1.060, -1.469, 1.259)
C32: at (-0.666, 1.068, -2.201)
H33: at (0.237, -1.722, 3.216)

Bonds of each atom but hydrogen, with their lengths:
C3: C5 1.483, C16 1.396, C25 1.395
C4: C9 1.390, H12 1.082, C18 1.391
C5: C3 1.483, N10 1.275, H30 1.090
C6: N22 1.395, C27 1.396, C32 1.396
C7: C18 1.389, H24 1.083, C31 1.396
C9: C4 1.390, C19 1.393, H21 1.082
N10: C5 1.275, C13 1.453
C13: N10 1.453, C17 1.534, H20 1.091, H28 1.090
C16: H1 1.082, C3 1.396, C32 1.385
C17: H11 1.089, C13 1.534, C31 1.505, H33 1.091
C18: C4 1.391, C7 1.389, H8 1.081
C19: C9 1.393, H14 1.082, C31 1.393
N22: C6 1.395, H23 1.006, H29 1.006
C25: C3 1.395, H26 1.082, C27 1.387
C27: H2 1.083, C6 1.396, C25 1.387
C31: C7 1.396, C17 1.505, C19 1.393
C32: C6 1.396, H15 1.083, C16 1.385

Double bond: C5=N10
Aromatic bonds: C3:C16, C3:C25, C4:C9, C4:C18, C6:C27, C6:C32, C7:C18, C7:C31, C9:C19, C16:C32, C19:C31, C25:C27

SMILES: Nc1ccc(/C=N\CCc2ccccc2)cc1

Atoms in the order of the SMILES: N22, C6, C32, C16, C3, C5, N10, C13, C17, C31, C19, C9, C4, C18, C7, C25, C27


Cl1: at (1.790, -4.145, -2.564)
C2: at (0.152, 1.548, 0.699)
C3: at (1.663, -2.552, -1.901)
S4: at (-1.984, 0.708, 2.146)
H5: at (-3.452, 1.359, 0.423)
C6: at (2.282, -2.263, -0.693)
H7: at (0.296, 0.456, -2.585)
H8: at (0.481, -1.825, -3.533)
O9: at (0.071, 2.800, 1.144)
C10: at (-0.674, 0.533, 1.036)
C11: at (2.174, -0.980, -0.169)
C12: at (0.851, -0.305, -2.051)
H13: at (-0.661, 2.844, 1.793)
H14: at (1.192, 2.133, -1.026)
C15: at (1.457, 0.011, -0.837)
H16: at (2.651, -0.751, 0.774)
H17: at (-4.279, 0.635, 1.836)
O18: at (-1.985, -0.381, 3.073)
H19: at (-3.427, -0.418, 0.675)
C20: at (1.313, 1.382, -0.244)
O21: at (-1.955, 2.067, 2.651)
C22: at (0.948, -1.582, -2.590)
H23: at (-0.514, -0.462, 0.652)
C24: at (-3.436, 0.557, 1.155)
H25: at (2.837, -3.030, -0.174)
H26: at (2.210, 1.660, 0.312)

Bonds of each atom but hydrogen, with their lengths:
Cl1: C3 1.730
C2: O9 1.331, C10 1.351, C20 1.505
C3: Cl1 1.730, C6 1.388, C22 1.388
S4: C10 1.726, O18 1.430, O21 1.450, C24 1.764
C6: C3 1.388, C11 1.390, H25 1.080
O9: C2 1.331, H13 0.979
C10: C2 1.351, S4 1.726, H23 1.078
C11: C6 1.390, C15 1.394, H16 1.081
C12: H7 1.083, C15 1.393, C22 1.389
C15: C11 1.394, C12 1.393, C20 1.501
O18: S4 1.430
C20: C2 1.505, H14 1.091, C15 1.501, H26 1.091
O21: S4 1.450
C22: C3 1.388, H8 1.080, C12 1.389
C24: S4 1.764, H5 1.086, H17 1.087, H19 1.087

Double bonds: C2=C10, S4=O18, S4=O21
Aromatic bonds: C3:C6, C3:C22, C6:C11, C11:C15, C12:C15, C12:C22

SMILES: CS(=O)(=O)/C=C(\O)Cc1ccc(Cl)cc1

Atoms in the order of the SMILES: C24, S4, O18, O21, C10, C2, O9, C20, C15, C12, C22, C3, Cl1, C6, C11


H1: at (-3.073, 3.871, 0.613)
C2: at (2.128, -0.523, 0.787)
H3: at (3.043, -1.002, 1.125)
C4: at (0.140, -1.069, -0.458)
H5: at (1.548, -2.964, -1.450)
N6: at (1.384, -1.456, -0.027)
H7: at (-2.285, -0.496, -1.228)
H8: at (-2.376, 2.350, 2.319)
H9: at (-0.106, 0.753, 0.592)
H10: at (1.541, -0.244, 1.660)
C11: at (2.181, -2.234, -0.952)
H12: at (-0.319, -1.764, -1.153)
Si13: at (-2.211, 2.706, 0.892)
H14: at (-0.801, 3.110, 0.701)
C15: at (-0.550, 0.030, -0.078)
H16: at (2.387, 0.390, 0.237)
C17: at (-1.895, 0.261, -0.552)
H18: at (-3.669, 1.336, -0.678)
H19: at (2.659, -1.609, -1.715)
C20: at (-2.680, 1.314, -0.233)
H21: at (2.958, -2.766, -0.405)

Bonds of each atom but hydrogen, with their lengths:
C2: H3 1.087, N6 1.445, H10 1.088, H16 1.097
C4: N6 1.372, H12 1.085, C15 1.352
N6: C2 1.445, C4 1.372, C11 1.448
C11: H5 1.087, N6 1.448, H19 1.096, H21 1.089
Si13: H1 1.476, H8 1.480, H14 1.479, C20 1.850
C15: C4 1.352, H9 1.081, C17 1.445
C17: H7 1.087, C15 1.445, C20 1.352
C20: Si13 1.850, C17 1.352, H18 1.085

Double bonds: C4=C15, C17=C20

SMILES: CN(C)/C=C/C=C\[SiH3]

Atoms in the order of the SMILES: C2, N6, C11, C4, C15, C17, C20, Si13


H1: at (3.972, 1.609, -0.815)
H2: at (0.532, -0.537, -3.188)
C3: at (1.900, 0.024, -1.736)
H4: at (1.779, -1.673, 0.364)
H5: at (-0.385, 1.432, 2.352)
C6: at (-2.424, -2.095, -0.846)
H7: at (2.702, -0.603, 1.560)
C8: at (3.149, 1.488, -0.108)
H9: at (2.609, 0.265, -2.523)
C10: at (-2.272, 0.544, 1.833)
H11: at (2.488, 2.347, -0.244)
C12: at (2.415, 0.204, -0.365)
C13: at (-0.476, -0.713, -1.277)
H14: at (-0.179, 0.894, 0.101)
H15: at (-1.082, -2.364, -2.503)
C16: at (-1.312, -1.776, -1.623)
C17: at (0.689, -0.401, -2.124)
C18: at (2.291, -0.744, 0.569)
C19: at (-1.914, -0.259, 0.624)
C20: at (-1.418, 1.737, 2.184)
H21: at (-3.053, -2.927, -1.127)
H22: at (-3.580, -1.569, 0.897)
C23: at (-0.804, 0.052, -0.155)
C24: at (-2.724, -1.345, 0.279)
H25: at (-1.815, 2.197, 3.082)
H26: at (3.555, 1.516, 0.901)
O27: at (-3.228, 0.239, 2.517)
H28: at (-1.418, 2.460, 1.368)

Bonds of each atom but hydrogen, with their lengths:
C3: H9 1.086, C12 1.476, C17 1.341
C6: C16 1.394, H21 1.080, C24 1.385
C8: H1 1.092, H11 1.092, C12 1.501, H26 1.088
C10: C19 1.495, C20 1.509, O27 1.214
C12: C3 1.476, C8 1.501, C18 1.337
C13: C16 1.396, C17 1.474, C23 1.397
C16: C6 1.394, C13 1.396, H15 1.083
C17: H2 1.084, C3 1.341, C13 1.474
C18: H4 1.080, H7 1.082, C12 1.337
C19: C10 1.495, C23 1.391, C24 1.398
C20: H5 1.090, C10 1.509, H25 1.084, H28 1.090
C23: C13 1.397, H14 1.079, C19 1.391
C24: C6 1.385, C19 1.398, H22 1.079
O27: C10 1.214

Double bonds: C3=C17, C10=O27, C12=C18
Aromatic bonds: C6:C16, C6:C24, C13:C16, C13:C23, C19:C23, C19:C24

SMILES: C=C(C)/C=C\c1cccc(C(C)=O)c1

Atoms in the order of the SMILES: C18, C12, C8, C3, C17, C13, C16, C6, C24, C19, C10, C20, O27, C23


H1: at (-0.252, -1.917, 0.098)
H2: at (-2.093, -0.471, -2.770)
H3: at (-1.047, -0.891, 1.324)
S4: at (-0.993, -1.232, -2.796)
S5: at (1.351, -0.615, 1.246)
C6: at (-0.554, 0.134, -0.494)
C7: at (-0.290, -0.925, 0.543)
H8: at (1.947, 1.235, 2.571)
O9: at (-1.204, 1.126, -0.242)
C10: at (1.004, 0.910, 2.140)
H11: at (0.285, 0.729, 2.937)
H12: at (0.141, 0.870, -2.382)
H13: at (1.027, -0.556, -1.787)
C14: at (0.052, -0.078, -1.861)
H15: at (0.625, 1.680, 1.472)

Bonds of each atom but hydrogen, with their lengths:
S4: H2 1.338, C14 1.816
S5: C7 1.812, C10 1.801
C6: C7 1.506, O9 1.212, C14 1.510
C7: H1 1.088, H3 1.088, S5 1.812, C6 1.506
O9: C6 1.212
C10: S5 1.801, H8 1.087, H11 1.089, H15 1.088
C14: S4 1.816, C6 1.510, H12 1.085, H13 1.088

Double bond: C6=O9

SMILES: CSCC(=O)CS

Atoms in the order of the SMILES: C10, S5, C7, C6, O9, C14, S4


H1: at (1.141, -0.307, 2.097)
C2: at (0.864, 0.050, -0.606)
O3: at (2.124, -0.129, -0.019)
C4: at (-0.094, 0.426, 0.510)
C5: at (1.115, -1.658, -2.526)
H6: at (-0.678, -1.096, -1.588)
O7: at (0.908, 1.040, -1.604)
C8: at (0.361, -1.226, -1.291)
H9: at (-1.535, 1.253, -0.847)
H10: at (-0.484, 0.278, 3.881)
F11: at (2.452, -1.637, -2.347)
H12: at (-3.161, 1.834, 0.933)
Cl13: at (-3.042, 1.493, 3.744)
C14: at (0.199, 0.152, 1.842)
H15: at (2.726, -0.423, -0.708)
H16: at (0.414, -2.040, -0.571)
C17: at (-1.910, 1.083, 2.502)
C18: at (-2.222, 1.362, 1.178)
C19: at (-0.707, 0.483, 2.845)
F20: at (0.793, -2.919, -2.841)
F21: at (0.853, -0.909, -3.591)
C22: at (-1.308, 1.031, 0.186)
H23: at (1.197, 1.854, -1.181)

Bonds of each atom but hydrogen, with their lengths:
C2: O3 1.402, C4 1.518, O7 1.406, C8 1.533
O3: C2 1.402, H15 0.961
C4: C2 1.518, C14 1.391, C22 1.395
C5: C8 1.510, F11 1.349, F20 1.339, F21 1.328
O7: C2 1.406, H23 0.962
C8: C2 1.533, C5 1.510, H6 1.088, H16 1.088
F11: C5 1.349
Cl13: C17 1.730
C14: H1 1.078, C4 1.391, C19 1.392
C17: Cl13 1.730, C18 1.389, C19 1.387
C18: H12 1.079, C17 1.389, C22 1.389
C19: H10 1.079, C14 1.392, C17 1.387
F20: C5 1.339
F21: C5 1.328
C22: C4 1.395, H9 1.081, C18 1.389

Aromatic bonds: C4:C14, C4:C22, C14:C19, C17:C18, C17:C19, C18:C22

SMILES: OC(O)(CC(F)(F)F)c1ccc(Cl)cc1

Atoms in the order of the SMILES: O3, C2, O7, C8, C5, F11, F21, F20, C4, C22, C18, C17, Cl13, C19, C14


C1: at (-0.792, -0.198, 0.976)
H2: at (-2.147, 1.533, 0.877)
H3: at (1.674, 0.611, -2.357)
O4: at (-0.298, -0.774, -1.367)
C5: at (-0.087, 0.127, -0.290)
H6: at (-0.786, -1.244, 1.258)
H7: at (-0.078, 1.178, -0.562)
H8: at (-2.632, 0.249, 2.101)
O9: at (-0.560, 0.724, 2.036)
C10: at (2.054, -0.127, -1.628)
C11: at (1.005, -0.734, -0.768)
C12: at (-1.868, 0.665, 1.459)
O13: at (3.223, -0.405, -1.542)
H14: at (1.292, -1.606, -0.193)

Bonds of each atom but hydrogen, with their lengths:
C1: C5 1.485, H6 1.083, O9 1.424, C12 1.461
O4: C5 1.420, C11 1.435
C5: C1 1.485, O4 1.420, H7 1.086, C11 1.470
O9: C1 1.424, C12 1.431
C10: H3 1.105, C11 1.486, O13 1.205
C11: O4 1.435, C5 1.470, C10 1.486, H14 1.083
C12: C1 1.461, H2 1.082, H8 1.081, O9 1.431
O13: C10 1.205

Double bond: C10=O13

SMILES: O=C[C@@H]1O[C@H]1[C@@H]1CO1

Atoms in the order of the SMILES: O13, C10, C11, O4, C5, C1, C12, O9


N1: at (3.386, 2.842, 1.834)
H2: at (-2.727, 1.891, -0.822)
H3: at (-2.739, -1.326, -2.197)
H4: at (1.859, -0.826, -1.588)
H5: at (-2.724, -1.996, 0.872)
C6: at (-2.129, 1.174, -0.275)
H7: at (-1.826, 1.436, 0.729)
C8: at (1.753, 0.063, 0.354)
H9: at (-2.739, 0.377, -2.694)
H10: at (4.061, 2.522, 1.152)
H11: at (1.631, 2.215, 2.735)
H12: at (2.959, 3.672, 1.446)
C13: at (-0.988, -1.004, -0.010)
H14: at (0.651, 0.461, -1.427)
C15: at (1.114, -0.392, -0.920)
C16: at (-1.822, -2.209, 0.311)
H17: at (-1.264, -0.599, -2.798)
H18: at (1.167, 2.064, 0.214)
C19: at (1.703, 1.321, 0.799)
H20: at (-2.183, -4.275, 0.215)
H21: at (2.847, 0.966, 2.557)
C22: at (-1.787, 0.001, -0.813)
C23: at (-2.158, -0.402, -2.206)
O24: at (0.166, -1.431, -0.714)
H25: at (-0.635, -3.674, -0.614)
C26: at (2.374, 1.806, 2.049)
C27: at (-1.531, -3.456, -0.053)
H28: at (-0.691, -0.526, 0.932)
H29: at (2.272, -0.694, 0.933)

Bonds of each atom but hydrogen, with their lengths:
N1: H10 1.012, H12 1.011, C26 1.464
C6: H2 1.082, H7 1.081, C22 1.335
C8: C15 1.496, C19 1.335, H29 1.085
C13: C16 1.500, C22 1.514, O24 1.418, H28 1.097
C15: H4 1.091, C8 1.496, H14 1.095, O24 1.421
C16: H5 1.083, C13 1.500, C27 1.331
C19: C8 1.335, H18 1.087, C26 1.499
C22: C6 1.335, C13 1.514, C23 1.497
C23: H3 1.092, H9 1.087, H17 1.090, C22 1.497
O24: C13 1.418, C15 1.421
C26: N1 1.464, H11 1.091, C19 1.499, H21 1.090
C27: C16 1.331, H20 1.081, H25 1.079

Double bonds: C6=C22, C8=C19, C16=C27

SMILES: C=C[C@@H](OC/C=C/CN)C(=C)C

Atoms in the order of the SMILES: C27, C16, C13, O24, C15, C8, C19, C26, N1, C22, C6, C23